Bond strengths, calculated (isolated molecules, 298.15 K, from a machine-learned potential, ±0.5 kcal/mol):

CC(=O)OC=CC1CC1

bond	radicals formed	bond dissociation enthalpy (kcal/mol)
C-O	acetyl radical, C[C]=O + [O]C=CC1CC1	71.0
C-C	methyl radical, [CH3] + O=[C]OC=CC1CC1	95.1
C-H	CC(=O)OC=C[C]1CC1 + hydrogen atom, [H]	95.6
C-H	[CH2]C(=O)OC=CC1CC1 + hydrogen atom, [H]	99.5
C-O	CC([O])=O + [CH]=CC1CC1	100.6
C-H	CC(=O)OC=CC1[CH]C1 + hydrogen atom, [H]	109.4
C-H	CC(=O)OC=[C]C1CC1 + hydrogen atom, [H]	110.2
C-C	[CH]=COC(C)=O + [CH]1CC1	113.5
C-H	CC(=O)O[C]=CC1CC1 + hydrogen atom, [H]	113.8

CC(=O)OC=CN(C)C

bond	radicals formed	bond dissociation enthalpy (kcal/mol)
C-O	acetyl radical, C[C]=O + CN(C)C=C[O]	61.4
C-N	C[N]C=COC(C)=O + methyl radical, [CH3]	65.0
C-H	[CH2]N(C)C=COC(C)=O + hydrogen atom, [H]	91.2
C-C	methyl radical, [CH3] + CN(C)C=CO[C]=O	94.5
C-N	[CH]=COC(C)=O + C[N]C	95.3
C-H	[CH2]C(=O)OC=CN(C)C + hydrogen atom, [H]	97.9
C-O	CC([O])=O + [CH]=CN(C)C	98.4
C-H	CC(=O)OC=[C]N(C)C + hydrogen atom, [H]	105.9
C-H	CC(=O)O[C]=CN(C)C + hydrogen atom, [H]	113.1

CC(=O)OC=C[N+](=O)[O-]

bond	radicals formed	bond dissociation enthalpy (kcal/mol)
C-N	[CH]=COC(C)=O + O=[N+][O-]	71.9
C-O	acetyl radical, C[C]=O + [O]C=C[N+](=O)[O-]	78.4
C-C	methyl radical, [CH3] + O=[C]OC=C[N+](=O)[O-]	96.7
C-H	[CH2]C(=O)OC=C[N+](=O)[O-] + hydrogen atom, [H]	98.4
C-O	CC([O])=O + [CH]=C[N+](=O)[O-]	101.1
C-H	CC(=O)O[C]=C[N+](=O)[O-] + hydrogen atom, [H]	113.3
C-H	CC(=O)OC=[C][N+](=O)[O-] + hydrogen atom, [H]	118.7